Bond dissociation enthalpy by substituent (computed, gas phase, 298.15 K, ±0.02 eV)

| substituent | molecule | product | bond dissociation enthalpy (eV) |
| --- | --- | --- | --- |
| 2-furyl | N#CCC(=O)CC(O)c1ccco1 | [CH2]C#N + O=[C]CC(O)c1ccco1 | 3.263 |
| H | N#CCC(=O)CCO | [CH2]C#N + O=[C]CCO | 3.273 |
| cyanomethyl | N#CCC(=O)CC(O)CC#N | [CH2]C#N + N#CCC(O)C[C]=O | 3.284 |
| chloro | N#CCC(=O)CC(O)Cl | [CH2]C#N + O=[C]CC(O)Cl | 3.305 |
| carbamoyl | N#CCC(=O)CC(O)C(N)=O | [CH2]C#N + NC(=O)C(O)C[C]=O | 3.324 |